Calculated bond lengths and angles of C[C@@](F)(COC(F)(F)F)c1ccncc1C(F)F (gas phase, atoms numbered as in the SMILES, hydrogens last):

| bond | length (Å) |
| --- | --- |
| C1-C2 | 1.514 |
| C2-F3 | 1.398 |
| C2-C4 | 1.527 |
| C4-O5 | 1.432 |
| O5-C6 | 1.341 |
| C6-F7 | 1.337 |
| C6-F8 | 1.319 |
| C6-F9 | 1.334 |
| C2-C10 | 1.517 |
| C10:C11 | 1.391 |
| C11:C12 | 1.388 |
| C12:N13 | 1.331 |
| N13:C14 | 1.334 |
| C14:C15 | 1.395 |
| C15-C16 | 1.508 |
| C16-F17 | 1.365 |
| C16-F18 | 1.357 |
| C15:C10 | 1.404 |

| angle | value (degrees) |
| --- | --- |
| C1-C2-F3 | 106.3 |
| C1-C2-C4 | 111.6 |
| C1-C2-C10 | 113.5 |
| F3-C2-C4 | 104.2 |
| F3-C2-C10 | 109.0 |
| C4-C2-C10 | 111.6 |
| C2-C4-O5 | 106.6 |
| C4-O5-C6 | 115.0 |
| O5-C6-F7 | 112.2 |
| O5-C6-F8 | 108.1 |
| O5-C6-F9 | 112.5 |
| F7-C6-F8 | 108.5 |
| F7-C6-F9 | 106.8 |
| F8-C6-F9 | 108.5 |